Geometry and vibrations, computed (isolated molecules, Å, at the energy minimum)

**O=C(/C=C/CCO)CO, C6H10O3**

19
O=C(/C=C/CCO)CO
C 0.20 0.54 -0.26
H 0.61 -2.17 0.82
C -0.79 -0.34 -0.41
H -1.67 -0.21 0.20
C -0.65 -2.82 -0.50
C 1.22 2.68 0.69
C 0.09 1.68 0.68
H 1.32 3.08 -0.33
C -0.74 -1.53 -1.31
O -0.86 1.84 1.42
H -1.52 -2.90 0.16
H 0.12 -1.47 -1.98
H -1.64 -1.56 -1.92
H -0.67 -3.68 -1.17
H 2.15 2.14 0.91
O 0.56 -2.92 0.23
O 1.00 3.70 1.61
H 1.11 0.47 -0.85
H 0.14 3.49 2.02

Harmonic vibrations (cm^-1): 32, 70, 84, 119, 161, 201, 274, 313, 344, 373, 424, 431, 492, 561, 726, 810, 875, 901, 940, 998, 1014, 1030, 1090, 1093, 1136, 1166, 1212, 1232, 1256, 1306, 1316, 1345, 1374, 1387, 1426, 1461, 1481, 1493, 1518, 1691, 1753, 3002, 3016, 3031, 3041, 3101, 3117, 3149, 3165, 3717, 3823
Zero-point energy: 98.7 kcal/mol
Entropy at 298.15 K (vibrations below 60 cm^-1 counted as 60): 419.4 J/(mol K)
Rotational constants (GHz): 4.220, 0.605, 0.589

**O=C(/C=C/CCc1ccccc1)CC1CC1, C15H18O**

34
O=C(/C=C/CCc1ccccc1)CC1CC1
C 0.07 -2.43 0.97
H -2.08 2.78 2.85
C -0.04 0.51 -2.41
H -1.87 3.02 0.29
H 0.04 2.26 1.65
H 0.04 0.57 2.33
H 0.90 -2.28 2.94
C 1.06 -2.09 1.89
H -2.11 1.10 3.56
C -1.94 1.43 -1.13
C -0.49 1.22 -1.37
H -2.15 0.12 1.28
H 3.02 -1.26 2.16
H -0.50 -2.45 -1.10
C 1.46 -1.62 -0.84
H -0.85 -2.88 1.30
H 3.37 -0.84 -0.25
C -2.33 2.03 0.20
C 2.24 -1.52 1.45
C -1.86 1.16 1.35
C 0.27 -2.19 -0.39
H -3.41 2.14 0.21
H 1.01 -1.95 -2.90
C -1.82 1.74 2.74
O -2.78 1.09 -1.95
H 0.21 1.62 -0.63
H 2.03 0.79 -2.02
C 1.39 0.17 -2.64
C -0.54 1.42 2.01
H -0.78 0.10 -3.09
C 1.66 -1.32 -2.30
H 2.69 -1.55 -2.59
C 2.44 -1.28 0.09
H 1.65 0.34 -3.68

Harmonic vibrations (cm^-1): 23, 28, 36, 56, 61, 104, 105, 132, 173, 209, 266, 314, 324, 346, 391, 409, 410, 456, 498, 569, 609, 628, 681, 711, 763, 775, 780, 814, 832, 849, 859, 883, 891, 921, 923, 946, 964, 987, 1004, 1005, 1011, 1019, 1024, 1050, 1054, 1067, 1078, 1106, 1116, 1141, 1171, 1181, 1199, 1202, 1209, 1221, 1232, 1236, 1268, 1303, 1313, 1328, 1342, 1362, 1371, 1375, 1417, 1468, 1478, 1487, 1489, 1496, 1518, 1533, 1632, 1653, 1686, 1750, 3027, 3037, 3042, 3085, 3095, 3106, 3138, 3145, 3150, 3153, 3164, 3172, 3179, 3183, 3193, 3204, 3227, 3240
Zero-point energy: 182.8 kcal/mol
Entropy at 298.15 K (vibrations below 60 cm^-1 counted as 60): 529.3 J/(mol K)
Rotational constants (GHz): 0.632, 0.442, 0.307

**O=C(/C=C/CCc1ccccc1)CCO, C13H16O2**

31
O=C(/C=C/CCc1ccccc1)CCO
O -4.65 -1.79 1.35
C 2.23 0.76 -0.56
C 1.44 1.65 -1.47
H -2.42 1.63 -1.57
H 1.17 1.11 -2.38
H 4.27 0.91 2.15
C -2.00 0.94 -0.85
H -0.35 2.87 -1.49
H -5.04 -1.21 0.68
C 2.99 1.30 0.48
C -2.90 -0.15 -0.44
C 2.18 -0.63 -0.69
H 2.83 -2.53 0.06
C -2.43 -1.18 0.57
C -3.45 -2.28 0.78
H -0.36 0.40 0.34
H 4.17 -1.55 1.90
H 1.60 -1.07 -1.50
H 3.05 2.37 0.59
H 2.06 2.50 -1.77
O -4.03 -0.21 -0.91
H -2.23 -0.67 1.52
C 0.17 2.20 -0.80
C 3.69 0.48 1.36
H -3.06 -3.01 1.48
H 0.46 2.78 0.08
C 2.88 -1.46 0.19
C -0.76 1.10 -0.38
H -3.65 -2.78 -0.17
H -1.48 -1.60 0.23
C 3.63 -0.91 1.22

Harmonic vibrations (cm^-1): 22, 26, 32, 49, 95, 106, 150, 172, 192, 251, 268, 312, 359, 400, 411, 433, 498, 513, 546, 550, 587, 629, 661, 712, 756, 766, 789, 834, 859, 864, 909, 932, 963, 968, 988, 1006, 1007, 1019, 1027, 1050, 1068, 1100, 1104, 1118, 1162, 1175, 1194, 1199, 1219, 1227, 1238, 1269, 1317, 1323, 1331, 1348, 1368, 1380, 1401, 1403, 1435, 1452, 1485, 1488, 1498, 1511, 1534, 1632, 1654, 1692, 1721, 3029, 3030, 3038, 3044, 3084, 3088, 3096, 3107, 3161, 3165, 3169, 3169, 3186, 3195, 3208, 3797
Zero-point energy: 164.9 kcal/mol
Entropy at 298.15 K (vibrations below 60 cm^-1 counted as 60): 512.1 J/(mol K)
Rotational constants (GHz): 1.001, 0.266, 0.226

**O=C(/C=C\CCc1ccccc1)CCO, C13H16O2**

31
O=C(/C=C\CCc1ccccc1)CCO
H 2.97 -2.75 0.61
H 1.98 -1.13 2.18
C 1.89 -2.69 0.69
C 0.12 2.28 -0.79
C -0.00 -1.18 1.41
H 0.96 -0.90 -2.81
C -0.56 0.19 -1.76
H -1.71 1.65 2.42
H -3.53 0.63 1.09
O -0.78 -2.01 0.96
C -2.51 0.50 0.72
H 2.16 2.85 -1.12
H -2.38 2.51 -0.07
H -3.01 1.32 -1.20
C -0.88 1.33 -1.02
H 0.41 -2.91 -0.50
H -0.12 3.16 -0.22
C 0.73 -0.00 -2.26
H -2.42 -0.52 0.36
C -0.45 0.03 2.13
H 2.71 0.82 -2.43
C 1.71 0.96 -2.03
H 1.56 -3.47 1.39
C -2.25 1.49 -0.43
C 1.49 -1.33 1.23
C 1.40 2.10 -1.30
O 1.37 -2.94 -0.60
H -1.31 -0.57 -1.93
H 1.80 -0.54 0.54
C -1.55 0.74 1.84
H 0.22 0.40 2.90

Harmonic vibrations (cm^-1): 19, 42, 60, 66, 68, 111, 164, 184, 207, 275, 288, 316, 351, 406, 410, 423, 494, 506, 545, 559, 606, 628, 705, 712, 747, 763, 781, 819, 858, 880, 893, 921, 960, 970, 986, 1004, 1005, 1016, 1019, 1048, 1052, 1070, 1092, 1108, 1113, 1172, 1182, 1201, 1215, 1223, 1234, 1257, 1277, 1326, 1346, 1362, 1372, 1389, 1399, 1434, 1449, 1451, 1486, 1493, 1504, 1512, 1534, 1632, 1653, 1677, 1730, 3018, 3025, 3038, 3056, 3072, 3085, 3104, 3129, 3148, 3168, 3168, 3169, 3185, 3198, 3211, 3783
Zero-point energy: 164.9 kcal/mol
Entropy at 298.15 K (vibrations below 60 cm^-1 counted as 60): 506.2 J/(mol K)
Rotational constants (GHz): 0.732, 0.578, 0.411